Conformers of C=C[C@H](Br)O/C=C/c1cccs1, calculated (isolated molecules, atoms numbered as in the SMILES, hydrogens last, from a machine-learned potential, ±0.4 kJ/mol)

| conformer | shape | relative energy (kJ/mol) |
| --- | --- | --- |
| 1 | C1-C2-C3-Br4 123°; C2-C3-O5-C6 -163°; C3-O5-C6-C7 -8°; C6-C7-C8-C9 178° | 0.00 |
| 2 | C1-C2-C3-Br4 123°; C2-C3-O5-C6 -168°; C3-O5-C6-C7 -166°; C6-C7-C8-C9 -177° | 0.98 |
| 3 | C1-C2-C3-Br4 123°; C2-C3-O5-C6 -164°; C3-O5-C6-C7 -7°; C6-C7-C8-C9 7° | 4.90 |
| 4 | C1-C2-C3-Br4 121°; C2-C3-O5-C6 -171°; C3-O5-C6-C7 -173°; C6-C7-C8-C9 19° | 5.40 |
| 5 | C1-C2-C3-Br4 -114°; C2-C3-O5-C6 56°; C3-O5-C6-C7 -156°; C6-C7-C8-C9 -180° | 6.39 |